# Electron affinities of radicals, computed (isolated molecules, 298.15 K, ±0.03 eV)

| radical | anion | electron affinity (eV) |
| --- | --- | --- |
| CC(C)(C)c1cccc2c1[N]C(C(=O)O)=C2 | CC(C)(C)c1cccc2cc(C(=O)O)[n-]c12 | 3.328 |
| CC(C)(C)c1cccc2cc(C([O])=O)[nH]c12 | CC(C)(C)c1cccc2cc(C(=O)[O-])[nH]c12 | 3.960 |